# Computed bond lengths and angles (gas phase, atoms numbered as in the SMILES, hydrogens last)

## CC(=O)[C@]1(C(F)F)[C@H](NO)CC[C@]2(C#N)CCCCC[C@@]21C#N

bond: length (Å)
C1-C2: 1.506
C2=O3: 1.211
C2-C4: 1.563
C4-C5: 1.555
C5-F6: 1.358
C5-F7: 1.352
C4-C8: 1.555
C8-N9: 1.471
N9-O10: 1.443
C8-C11: 1.522
C11-C12: 1.513
C12-C13: 1.541
C13-C14: 1.473
C14#N15: 1.157
C13-C16: 1.556
C16-C17: 1.527
C17-C18: 1.527
C18-C19: 1.526
C19-C20: 1.530
C20-C21: 1.563
C21-C22: 1.475
C22#N23: 1.156
C21-C4: 1.590
C21-C13: 1.583

angle: value (degrees)
C1-C2-O3: 120.0
C1-C2-C4: 121.6
O3-C2-C4: 118.4
C2-C4-C5: 105.4
C2-C4-C8: 109.5
C2-C4-C21: 111.8
C5-C4-C8: 105.0
C5-C4-C21: 112.9
C8-C4-C21: 111.9
C4-C5-F6: 108.8
C4-C5-F7: 112.1
F6-C5-F7: 106.0
C4-C8-N9: 111.0
C4-C8-C11: 110.9

## CC(=O)[C@]1(C(N)=O)C[C@](/C(S)=N/O)(S(=O)(=O)CCOC#CS)[C@H]1Br

bond: length (Å)
C1-C2: 1.498
C2=O3: 1.211
C2-C4: 1.529
C4-C5: 1.540
C5-N6: 1.350
C5=O7: 1.214
C4-C8: 1.537
C8-C9: 1.553
C9-C10: 1.503
C10-S11: 1.745
C10=N12: 1.281
N12-O13: 1.394
C9-S14: 1.813
S14=O15: 1.439
S14=O16: 1.431
S14-C17: 1.775
C17-C18: 1.510
C18-O19: 1.445
O19-C20: 1.303
C20#C21: 1.208
C21-S22: 1.687
C9-C23: 1.565
C23-Br24: 1.927
C23-C4: 1.552

angle: value (degrees)
C1-C2-O3: 123.2
C1-C2-C4: 117.6
O3-C2-C4: 119.1
C2-C4-C5: 108.2
C2-C4-C8: 118.3
C2-C4-C23: 111.2
C5-C4-C8: 112.4
C5-C4-C23: 116.0
C8-C4-C23: 90.1
C4-C5-N6: 114.6
C4-C5-O7: 121.3
N6-C5-O7: 124.0
C4-C8-C9: 90.6
C8-C9-C10: 118.2

## CC(=O)[C@]1(C(N)=O)C[C@@](/C(S)=N/O)(S(=O)(=O)CCOC#CS)[C@H]1Br

bond: length (Å)
C1-C2: 1.504
C2=O3: 1.208
C2-C4: 1.535
C4-C5: 1.525
C5-N6: 1.353
C5=O7: 1.218
C4-C8: 1.557
C8-C9: 1.553
C9-C10: 1.503
C10-S11: 1.751
C10=N12: 1.282
N12-O13: 1.392
C9-S14: 1.815
S14=O15: 1.432
S14=O16: 1.439
S14-C17: 1.782
C17-C18: 1.514
C18-O19: 1.445
O19-C20: 1.303
C20#C21: 1.207
C21-S22: 1.687
C9-C23: 1.558
C23-Br24: 1.924
C23-C4: 1.547

angle: value (degrees)
C1-C2-O3: 122.4
C1-C2-C4: 116.5
O3-C2-C4: 121.0
C2-C4-C5: 108.8
C2-C4-C8: 110.1
C2-C4-C23: 111.3
C5-C4-C8: 119.4
C5-C4-C23: 116.6
C8-C4-C23: 89.5
C4-C5-N6: 117.2
C4-C5-O7: 119.3
N6-C5-O7: 123.5
C4-C8-C9: 90.6
C8-C9-C10: 116.4

## CC(=O)[C@]1(C(N)=O)CCC[C@@H](C(C)C)CS1

bond: length (Å)
C1-C2: 1.504
C2=O3: 1.210
C2-C4: 1.539
C4-C5: 1.530
C5-N6: 1.350
C5=O7: 1.218
C4-C8: 1.530
C8-C9: 1.525
C9-C10: 1.531
C10-C11: 1.528
C11-C12: 1.541
C12-C13: 1.525
C12-C14: 1.526
C11-C15: 1.551
C15-S16: 1.807
S16-C4: 1.841

angle: value (degrees)
C1-C2-O3: 122.3
C1-C2-C4: 117.5
O3-C2-C4: 120.1
C2-C4-C5: 109.8
C2-C4-C8: 109.7
C2-C4-S16: 103.0
C5-C4-C8: 108.1
C5-C4-S16: 112.3
C8-C4-S16: 113.8
C4-C5-N6: 117.8
C4-C5-O7: 118.9
N6-C5-O7: 123.2
C4-C8-C9: 116.7
C8-C9-C10: 116.1

## CC(=O)[C@]1(C(N)=O)CCS[C@@H]1C(=O)O

bond: length (Å)
C1-C2: 1.502
C2=O3: 1.211
C2-C4: 1.535
C4-C5: 1.537
C5-N6: 1.347
C5=O7: 1.218
C4-C8: 1.543
C8-C9: 1.518
C9-S10: 1.811
S10-C11: 1.823
C11-C12: 1.533
C12=O13: 1.209
C12-O14: 1.321
C11-C4: 1.555

angle: value (degrees)
C1-C2-O3: 122.6
C1-C2-C4: 117.8
O3-C2-C4: 119.6
C2-C4-C5: 110.9
C2-C4-C8: 105.1
C2-C4-C11: 111.1
C5-C4-C8: 109.4
C5-C4-C11: 113.2
C8-C4-C11: 106.7
C4-C5-N6: 115.3
C4-C5-O7: 121.0
N6-C5-O7: 123.7
C4-C8-C9: 107.2
C8-C9-S10: 104.2

## CC(=O)[C@]1(C(N)=O)NC[C@@H]2CCCC[C@H]2N1

bond: length (Å)
C1-C2: 1.497
C2=O3: 1.211
C2-C4: 1.554
C4-C5: 1.546
C5-N6: 1.354
C5=O7: 1.214
C4-N8: 1.452
N8-C9: 1.462
C9-C10: 1.521
C10-C11: 1.523
C11-C12: 1.526
C12-C13: 1.526
C13-C14: 1.526
C14-C15: 1.519
C15-N16: 1.467
N16-C4: 1.465
C15-C10: 1.521

angle: value (degrees)
C1-C2-O3: 123.0
C1-C2-C4: 118.7
O3-C2-C4: 118.2
C2-C4-C5: 106.6
C2-C4-N8: 110.6
C2-C4-N16: 111.5
C5-C4-N8: 106.2
C5-C4-N16: 108.7
N8-C4-N16: 112.8
C4-C5-N6: 112.9
C4-C5-O7: 122.7
N6-C5-O7: 124.3
C4-N8-C9: 113.0
N8-C9-C10: 113.0